## Bond dissociation enthalpy by substituent, computed (gas phase, 298.15 K, machine-learned potential, ±0.02 eV)

substituent: molecule, product, bond dissociation enthalpy (eV)
vinyl: C=CCOCSC, C=C[CH]OCSC + [H], 3.528
formyl: CSCOCC=O, CSCO[CH]C=O + [H], 3.638
phenyl: CSCOCc1ccccc1, CSCO[CH]c1ccccc1 + [H], 3.661
aminomethyl: CSCOCCN, CSCO[CH]CN + [H], 4.178
chloro: CSCOCCl, CSCO[CH]Cl + [H], 4.267